Enthalpies of isomers (computed, isolated molecules, 298.15 K, ±0.3 kcal/mol)

C5H10ClNO

{"isomer": "CC[C@@H](CCCl)N=O", "enthalpy_above_the_lowest_of_these_kcal_per_mol": 56.8}
{"isomer": "CO[C@@H]1CCN(Cl)C1", "enthalpy_above_the_lowest_of_these_kcal_per_mol": 48.4}
{"isomer": "C[C@@H]1CN(Cl)CCO1", "enthalpy_above_the_lowest_of_these_kcal_per_mol": 39.3}
{"isomer": "OC[C@@H]1CCN(Cl)C1", "enthalpy_above_the_lowest_of_these_kcal_per_mol": 38.2}
{"isomer": "ON1CCC(Cl)CC1", "enthalpy_above_the_lowest_of_these_kcal_per_mol": 38.1}
{"isomer": "OC1CCN(Cl)CC1", "enthalpy_above_the_lowest_of_these_kcal_per_mol": 32.3}
{"isomer": "CN1CCO[C@@H](Cl)C1", "enthalpy_above_the_lowest_of_these_kcal_per_mol": 22.9}
{"isomer": "OCN1CC[C@@H](Cl)C1", "enthalpy_above_the_lowest_of_these_kcal_per_mol": 18.2}
{"isomer": "CCC(=N)OCCCl", "enthalpy_above_the_lowest_of_these_kcal_per_mol": 12.5}
{"isomer": "CCOC(=N)CCCl", "enthalpy_above_the_lowest_of_these_kcal_per_mol": 11.8}
{"isomer": "CCCN(C=O)CCl", "enthalpy_above_the_lowest_of_these_kcal_per_mol": 4.6}
{"isomer": "O[C@@H]1CCC[C@H](Cl)N1", "enthalpy_above_the_lowest_of_these_kcal_per_mol": 0.0}

C13H16O3S

{"isomer": "C=C[C@@H](OC/C=C\\c1ccccc1)S(C)(=O)=O", "enthalpy_above_the_lowest_of_these_kcal_per_mol": 1.9}
{"isomer": "C=C[C@@H](OC/C=C/c1ccccc1)S(C)(=O)=O", "enthalpy_above_the_lowest_of_these_kcal_per_mol": 0.0}

C12H25NO2S2Si

{"isomer": "CC(=O)[C@@H]1SCC[C@H]([C@H](O)[Si](C)(C)CN(C)C)S1", "enthalpy_above_the_lowest_of_these_kcal_per_mol": 4.4}
{"isomer": "CC(=O)[C@@H]1SCC[C@@H]([C@H](O)[Si](C)(C)CN(C)C)S1", "enthalpy_above_the_lowest_of_these_kcal_per_mol": 3.9}
{"isomer": "CC(=O)[C@@H]1SCC[C@H]([C@@H](O)[Si](C)(C)CN(C)C)S1", "enthalpy_above_the_lowest_of_these_kcal_per_mol": 3.3}
{"isomer": "CC(=O)[C@@H]1SCC[C@@H]([C@@H](O)[Si](C)(C)CN(C)C)S1", "enthalpy_above_the_lowest_of_these_kcal_per_mol": 0.0}

C13H14N2O2

{"isomer": "N#CC[C@@H]1CC[C@@H](c2ccc([N+](=O)[O-])cc2)C1", "enthalpy_above_the_lowest_of_these_kcal_per_mol": 0.3}
{"isomer": "N#CC[C@@H]1CC[C@H](c2ccc([N+](=O)[O-])cc2)C1", "enthalpy_above_the_lowest_of_these_kcal_per_mol": 0.0}

C12H14ClN

{"isomer": "Clc1ccc([C@@H]2N[C@@H]2C2CCC2)cc1", "enthalpy_above_the_lowest_of_these_kcal_per_mol": 0.0}
{"isomer": "Clc1ccc([C@@H]2N[C@H]2C2CCC2)cc1", "enthalpy_above_the_lowest_of_these_kcal_per_mol": 0.0}

C8H10N2O3

{"isomer": "N#C[C@@]1(N)CCC[C@H]1OC(=O)C=O", "enthalpy_above_the_lowest_of_these_kcal_per_mol": 0.1}
{"isomer": "N#C[C@@]1(N)CCC[C@@H]1OC(=O)C=O", "enthalpy_above_the_lowest_of_these_kcal_per_mol": 0.0}